Geometry, calculated (gas phase, Å, at the energy minimum)

30
C11H17NO
H 0.2869 1.2701 -3.1162
H -0.7232 -0.8672 -3.2674
C -0.7107 0.2795 -1.4960
C 0.5644 -1.7021 1.4308
C 0.0115 0.6755 0.8842
H -2.8499 1.7199 -1.8610
H 0.8437 -2.9413 -0.2485
C -1.1637 0.3921 -0.0596
H -1.5944 -0.5741 0.2259
H -0.3500 2.3634 -1.8772
C 1.0750 -0.4216 0.8420
H 2.8825 -1.8532 2.0149
N 3.1403 -0.8862 2.0617
C 2.3668 0.0750 1.4977
H 4.0371 -0.6201 2.4236
C -2.2365 1.4349 0.1379
H -0.3653 0.7666 1.9067
C 0.1264 1.3979 -2.0476
H 1.1018 1.4365 -1.5582
H 0.4796 1.6281 0.6407
H -2.4082 1.7298 1.1685
C -2.9790 1.9864 -0.8205
H -1.6293 -1.5904 -1.8245
H 1.3433 -0.6114 -0.2032
H 0.2058 -1.6471 2.4546
C 0.5099 -2.8632 0.7782
O 2.6932 1.2464 1.4820
C -1.0366 -0.7836 -2.2352
H 0.1189 -3.7552 1.2465
H -3.7400 2.7147 -0.5809
SMILES: C=C[C@@H](C[C@@H](C=C)C(=C)C)C(N)=O